# Isomers, computed (isolated molecules, 298.15 K)

## C8H9NO3 (±0.02 eV)

isomer,relative enthalpy (eV)
C#CN1C[C@@H](OC(C)=O)CC1=O,0.898
C#CN1CC[C@@H](C(=O)O)CC1=O,0.684
C#C[C@@H]1CCN(C(=O)O)C(=O)C1,0.000

## C10H12BrNO2 (±0.01 eV)

isomer,relative enthalpy (eV)
Cc1ccc(C[C@@H](O)/C=N\O)c(Br)c1,0.024
Cc1ccc(C[C@@H](O)/C=N/O)c(Br)c1,0.000

## C13H18BN3O4 (±0.013 eV)

isomer,relative enthalpy (eV)
CC(=O)Nc1ccc(CC[C@@]2(/C=N\O)CN2)c(B(O)O)c1,0.370
CC(=O)Nc1ccc(CC[C@@]2(/C=N/O)CN2)c(B(O)O)c1,0.000